## Conformers, calculated (isolated molecules, atoms numbered as in the SMILES, hydrogens last, from a machine-learned potential, ±0.004 eV)

### NCc1nc(C(F)(F)F)cs1

| conformer | shape | relative energy (eV) |
| --- | --- | --- |
| 1 | H12-N1-C2-C3 62°; N1-C2-C3-N4 12°; N4-C5-C6-F7 -179° | 0.000 |
| 2 | H12-N1-C2-C3 57°; N1-C2-C3-N4 0°; N4-C5-C6-F7 -60° | 0.001 |
| 3 | H12-N1-C2-C3 60°; N1-C2-C3-N4 -73°; N4-C5-C6-F7 -62° | 0.036 |
| 4 | H12-N1-C2-C3 -71°; N1-C2-C3-N4 -110°; N4-C5-C6-F7 -180° | 0.105 |

### C[P@](COC/C=C/[Si](C)(C)C)c1ccncc1

| conformer | shape | relative energy (eV) |
| --- | --- | --- |
| 1 | C1-P2-C3-O4 -44°; P2-C3-O4-C5 -150°; C3-O4-C5-C6 74°; O4-C5-C6-C7 -121°; C6-C7-Si8-C9 11° | 0.000 |
| 2 | C1-P2-C3-O4 -26°; P2-C3-O4-C5 -76°; C3-O4-C5-C6 -63°; O4-C5-C6-C7 133°; C6-C7-Si8-C9 -116° | 0.048 |
| 3 | C1-P2-C3-O4 159°; P2-C3-O4-C5 70°; C3-O4-C5-C6 69°; O4-C5-C6-C7 -129°; C6-C7-Si8-C9 -5° | 0.085 |

### C[P@](COC/C=C\[Si](C)(C)C)c1ccncc1

| conformer | shape | relative energy (eV) |
| --- | --- | --- |
| 1 | C1-P2-C3-O4 -46°; P2-C3-O4-C5 174°; C3-O4-C5-C6 -175°; O4-C5-C6-C7 -68°; C6-C7-Si8-C9 -29° | 0.000 |
| 2 | C1-P2-C3-O4 -33°; P2-C3-O4-C5 -79°; C3-O4-C5-C6 -168°; O4-C5-C6-C7 -143°; C6-C7-Si8-C9 -53° | 0.002 |
| 3 | C1-P2-C3-O4 -47°; P2-C3-O4-C5 -172°; C3-O4-C5-C6 -178°; O4-C5-C6-C7 -109°; C6-C7-Si8-C9 174° | 0.003 |
| 4 | C1-P2-C3-O4 -40°; P2-C3-O4-C5 -87°; C3-O4-C5-C6 -165°; O4-C5-C6-C7 8°; C6-C7-Si8-C9 -68° | 0.060 |
| 5 | C1-P2-C3-O4 74°; P2-C3-O4-C5 -173°; C3-O4-C5-C6 73°; O4-C5-C6-C7 -126°; C6-C7-Si8-C9 -61° | 0.079 |

### N#Cc1nccc(S)n1

| conformer | shape | relative energy (eV) |
| --- | --- | --- |
| 1 | C6-C7-S8-H12 179° | 0.000 |
| 2 | C6-C7-S8-H12 0° | 0.050 |

### NC/C=C/C=C\CO

| conformer | shape | relative energy (eV) |
| --- | --- | --- |
| 1 | H9-N1-C2-C3 66°; N1-C2-C3-C4 -125°; C3-C4-C5-C6 180°; C5-C6-C7-O8 -120°; C6-C7-O8-H19 54° | 0.000 |
| 2 | H9-N1-C2-C3 69°; N1-C2-C3-C4 6°; C3-C4-C5-C6 -180°; C5-C6-C7-O8 -119°; C6-C7-O8-H19 54° | 0.005 |
| 3 | H9-N1-C2-C3 67°; N1-C2-C3-C4 -124°; C3-C4-C5-C6 -178°; C5-C6-C7-O8 -60°; C6-C7-O8-H19 -44° | 0.042 |
| 4 | H9-N1-C2-C3 176°; N1-C2-C3-C4 125°; C3-C4-C5-C6 180°; C5-C6-C7-O8 134°; C6-C7-O8-H19 173° | 0.051 |
| 5 | H9-N1-C2-C3 -53°; N1-C2-C3-C4 115°; C3-C4-C5-C6 -180°; C5-C6-C7-O8 -132°; C6-C7-O8-H19 -173° | 0.052 |

### NC/C=C\C=C/CO

| conformer | shape | relative energy (eV) |
| --- | --- | --- |
| 1 | H9-N1-C2-C3 -66°; N1-C2-C3-C4 125°; C3-C4-C5-C6 180°; C5-C6-C7-O8 -120°; C6-C7-O8-H19 54° | 0.000 |
| 2 | H9-N1-C2-C3 -177°; N1-C2-C3-C4 -124°; C3-C4-C5-C6 -178°; C5-C6-C7-O8 -119°; C6-C7-O8-H19 54° | 0.000 |
| 3 | H9-N1-C2-C3 54°; N1-C2-C3-C4 -116°; C3-C4-C5-C6 -178°; C5-C6-C7-O8 -121°; C6-C7-O8-H19 56° | 0.002 |
| 4 | H9-N1-C2-C3 41°; N1-C2-C3-C4 8°; C3-C4-C5-C6 61°; C5-C6-C7-O8 -111°; C6-C7-O8-H19 57°; hydrogen bond O8-H···N1 1.92 Å | 0.002 |
| 5 | H9-N1-C2-C3 66°; N1-C2-C3-C4 -124°; C3-C4-C5-C6 -177°; C5-C6-C7-O8 -137°; C6-C7-O8-H19 -174° | 0.044 |